Calculated conformers (gas phase, atoms numbered as in the SMILES, hydrogens last, from a machine-learned potential, ±0.004 eV)

C[C@@]1(Nc2snnc2Cl)C[C@H](N)c2oc(F)nc2O1:

| conformer | shape | relative energy (eV) |
| --- | --- | --- |
| 1 | C1-C2-N3-C4 -69°; C2-N3-C4-S5 -2°; C10-C11-N12-H27 -167°; hydrogen bond N3-H···N12 2.02 Å | 0.000 |
| 2 | C1-C2-N3-C4 -70°; C2-N3-C4-S5 2°; C10-C11-N12-H27 75°; hydrogen bond N3-H···N12 2.02 Å | 0.001 |
| 3 | C1-C2-N3-C4 -58°; C2-N3-C4-S5 -38°; C10-C11-N12-H27 -82° | 0.096 |
| 4 | C1-C2-N3-C4 -59°; C2-N3-C4-S5 -40°; C10-C11-N12-H27 62° | 0.182 |

C=Cc1nccc(C[C@@H](C[C@@H]2CN(C(C)(C)C)CN2)[Si](C)(C)C)n1:

| conformer | shape | relative energy (eV) |
| --- | --- | --- |
| 1 | C1-C2-C3-N4 175°; C6-C7-C8-C9 -114°; C7-C8-C9-C10 -66°; C8-C9-C10-C11 -63°; C9-C10-C11-C12 -174°; hydrogen bond N19-H···N24 2.15 Å | 0.000 |
| 2 | C1-C2-C3-N4 -178°; C6-C7-C8-C9 66°; C7-C8-C9-C10 87°; C8-C9-C10-C11 -58°; C9-C10-C11-C12 -61° | 0.048 |
| 3 | C1-C2-C3-N4 -2°; C6-C7-C8-C9 122°; C7-C8-C9-C10 -60°; C8-C9-C10-C11 -65°; C9-C10-C11-C12 -162° | 0.097 |
| 4 | C1-C2-C3-N4 -1°; C6-C7-C8-C9 131°; C7-C8-C9-C10 166°; C8-C9-C10-C11 -78°; C9-C10-C11-C12 -69° | 0.109 |
| 5 | C1-C2-C3-N4 -1°; C6-C7-C8-C9 72°; C7-C8-C9-C10 57°; C8-C9-C10-C11 -176°; C9-C10-C11-C12 177° | 0.111 |

c1cc(CS[C@@H]2CCC[C@@H]3CCCCC[C@@H]32)cnn1:

| conformer | shape | relative energy (eV) |
| --- | --- | --- |
| 1 | C2-C3-C4-S5 129°; C3-C4-S5-C6 -78°; C4-S5-C6-C7 -167°; S5 on C6 equatorial; C11 on C10 equatorial; C15 on C16 axial | 0.000 |
| 2 | C2-C3-C4-S5 69°; C3-C4-S5-C6 62°; C4-S5-C6-C7 -96°; S5 on C6 equatorial; C11 on C10 equatorial; C15 on C16 axial | 0.004 |
| 3 | C2-C3-C4-S5 85°; C3-C4-S5-C6 -176°; C4-S5-C6-C7 -75°; S5 on C6 equatorial; C11 on C10 equatorial; C15 on C16 axial | 0.052 |
| 4 | C2-C3-C4-S5 -121°; C3-C4-S5-C6 78°; C4-S5-C6-C7 24°; S5 on C6 equatorial; C11 on C10 equatorial; C15 on C16 axial | 0.092 |
| 5 | C2-C3-C4-S5 -72°; C3-C4-S5-C6 169°; C4-S5-C6-C7 -176°; S5 on C6 equatorial; C11 on C10 equatorial; C15 on C16 axial | 0.103 |

c1cc(CS[C@@H]2CCC[C@@H]3CCCCC[C@H]32)cnn1:

| conformer | shape | relative energy (eV) |
| --- | --- | --- |
| 1 | C2-C3-C4-S5 57°; C3-C4-S5-C6 82°; C4-S5-C6-C7 60°; S5 on C6 equatorial; C11 on C10 equatorial; C15 on C16 equatorial | 0.000 |
| 2 | C2-C3-C4-S5 -61°; C3-C4-S5-C6 -62°; C4-S5-C6-C7 -73°; S5 on C6 equatorial; C11 on C10 equatorial; C15 on C16 equatorial | 0.005 |
| 3 | C2-C3-C4-S5 112°; C3-C4-S5-C6 -61°; C4-S5-C6-C7 -70°; S5 on C6 equatorial; C11 on C10 equatorial; C15 on C16 equatorial | 0.012 |
| 4 | C2-C3-C4-S5 61°; C3-C4-S5-C6 61°; C4-S5-C6-C7 -131°; S5 on C6 equatorial; C11 on C10 equatorial; C15 on C16 equatorial | 0.034 |
| 5 | C2-C3-C4-S5 60°; C3-C4-S5-C6 60°; C4-S5-C6-C7 -120°; S5 on C6 equatorial; C11 on C10 equatorial; C15 on C16 equatorial | 0.036 |

c1cc(CS[C@@H]2CCC[C@H]3CCCCC[C@@H]32)cnn1:

| conformer | shape | relative energy (eV) |
| --- | --- | --- |
| 1 | C2-C3-C4-S5 -56°; C3-C4-S5-C6 -64°; C4-S5-C6-C7 -81°; S5 on C6 axial; C11 on C10 equatorial; C15 on C16 equatorial | 0.000 |
| 2 | C2-C3-C4-S5 113°; C3-C4-S5-C6 -68°; C4-S5-C6-C7 -103°; S5 on C6 axial; C11 on C10 equatorial; C15 on C16 equatorial | 0.005 |
| 3 | C2-C3-C4-S5 68°; C3-C4-S5-C6 65°; C4-S5-C6-C7 -94°; S5 on C6 axial; C11 on C10 equatorial; C15 on C16 equatorial | 0.038 |
| 4 | C2-C3-C4-S5 78°; C3-C4-S5-C6 -177°; C4-S5-C6-C7 -76°; S5 on C6 axial; C11 on C10 equatorial; C15 on C16 equatorial | 0.076 |
| 5 | C2-C3-C4-S5 -89°; C3-C4-S5-C6 -176°; C4-S5-C6-C7 -74°; S5 on C6 axial; C11 on C10 equatorial; C15 on C16 equatorial | 0.076 |

c1cc(CS[C@@H]2CCC[C@H]3CCCCC[C@H]32)cnn1:

| conformer | shape | relative energy (eV) |
| --- | --- | --- |
| 1 | C2-C3-C4-S5 66°; C3-C4-S5-C6 54°; C4-S5-C6-C7 -169°; S5 on C6 axial; C11 on C10 equatorial; C15 on C16 axial | 0.000 |
| 2 | C2-C3-C4-S5 -113°; C3-C4-S5-C6 53°; C4-S5-C6-C7 -171°; S5 on C6 axial; C11 on C10 equatorial; C15 on C16 axial | 0.010 |
| 3 | C2-C3-C4-S5 -57°; C3-C4-S5-C6 -72°; C4-S5-C6-C7 -154°; S5 on C6 axial; C11 on C10 equatorial; C15 on C16 axial | 0.018 |
| 4 | C2-C3-C4-S5 -62°; C3-C4-S5-C6 -60°; C4-S5-C6-C7 -72°; S5 on C6 axial; C11 on C10 equatorial; C15 on C16 axial | 0.028 |
| 5 | C2-C3-C4-S5 -64°; C3-C4-S5-C6 -60°; C4-S5-C6-C7 -74° | 0.044 |